**Tautomeric equilibria, computed (gas phase, 298.15 K, from a machine-learned potential, ±3 kJ/mol)**

tautomer A: tautomer B; ΔH (A to B) (kJ/mol); ΔG (A to B) (kJ/mol); B at equilibrium (%)
CC(=O)Nc1c[nH]c2cc(C=O)ccc12: C=C(O)N=C1C=NC2=C1C=CC(C=O)C2; 287; 289; <1
CC(=O)Nc1c[nH]c2cc(C=O)ccc12: CC(=O)N=C1C=NC2=CC(C=O)CC=C21; 204; 203; <1
CC(=O)Nc1c[nH]c2cc(C=O)ccc12: C=C(O)N=C1C=NC2=C1CCC(C=O)=C2; 259; 262; <1
CC(=O)Nc1c[nH]c2cc(C=O)ccc12: C=C(O)N=C1C=NC2=CC(C=O)CC=C21; 272; 274; <1